Calculated positions (Å) and forces (eV/Å, ±0.009), distorted molecules. Atoms in the order of the SMILES, hydrogens last

CC[C@H]1NC(=O)[C@H]1[SiH3]

Energy above the relaxed shape: 0.23 eV

C1: at (1.26, -2.14, -0.49); force (1.43, -1.11, 0.05)
C2: at (0.34, -1.20, 0.23); force (-1.95, -1.39, 0.24)
C3: at (0.72, 0.21, 0.04); force (1.24, 1.83, 0.73)
N4: at (0.64, 0.79, -1.31); force (-0.33, -0.43, 0.70)
C5: at (-0.14, 1.85, -0.94); force (-0.38, 1.12, -1.09)
O6: at (-0.56, 2.80, -1.60); force (0.52, -1.21, 1.14)
C7: at (-0.25, 1.35, 0.52); force (0.10, 0.01, -0.67)
Si8: at (-1.98, 0.91, 1.09); force (-1.00, 0.23, -0.64)
H9: at (1.32, -1.95, -1.56); force (-0.23, 0.08, -0.13)
H10: at (1.01, -3.21, -0.36); force (-0.31, 0.47, -0.06)
H11: at (2.30, -2.08, -0.12); force (-0.37, 0.26, -0.02)
H12: at (0.29, -1.45, 1.32); force (0.12, 0.34, -0.84)
H13: at (-0.70, -1.35, -0.19); force (0.78, 0.15, 0.44)
H14: at (1.73, 0.37, 0.48); force (-0.50, -0.09, -0.24)
H15: at (1.22, 0.63, -2.11); force (-0.02, 0.12, -0.25)
H16: at (0.20, 2.06, 1.22); force (-0.05, -0.19, -0.16)
H17: at (-2.75, 0.09, 0.04); force (0.62, 0.56, 0.74)
H18: at (-2.75, 2.19, 1.35); force (0.34, -0.53, -0.15)
H19: at (-1.88, 0.17, 2.34); force (-0.03, -0.23, 0.20)

N#Cc1ccc(CC(=O)C=[N+]=[N-])cc1

Energy above the relaxed shape: 1.23 eV

N1: at (3.24, -1.47, -3.69); force (3.85, -2.57, -5.36)
C2: at (2.66, -1.12, -2.82); force (-4.46, 3.45, 5.64)
C3: at (1.82, -0.46, -1.84); force (-0.62, 0.00, 2.16)
C4: at (2.08, -0.60, -0.42); force (0.50, -0.79, -2.07)
C5: at (1.21, -0.11, 0.54); force (2.20, -0.93, 1.68)
C6: at (0.09, 0.59, 0.19); force (-1.73, 1.53, 0.59)
C7: at (-0.78, 1.21, 1.30); force (-1.87, 0.91, -5.91)
C8: at (-2.21, 0.75, 1.08); force (-0.48, -2.42, 1.73)
O9: at (-3.11, 1.38, 0.57); force (1.12, -0.43, 0.27)
C10: at (-2.44, -0.67, 1.61); force (0.44, 0.70, -0.18)
N11: at (-1.49, -1.38, 2.25); force (-2.84, 2.40, -1.95)
N12: at (-0.68, -1.92, 2.78); force (1.71, -1.19, 1.06)
C13: at (-0.20, 0.82, -1.14); force (3.00, -1.87, -1.77)
C14: at (0.66, 0.28, -2.16); force (-0.19, -0.18, -0.01)
H15: at (2.98, -1.17, -0.17); force (-0.38, 0.31, 0.23)
H16: at (1.51, -0.25, 1.63); force (-0.63, 0.19, -1.57)
H17: at (-0.87, 2.25, 1.09); force (0.34, 0.89, -0.01)
H18: at (-0.34, 1.09, 2.17); force (1.53, -0.97, 4.42)
H19: at (-3.42, -1.12, 1.54); force (0.16, -0.16, 0.08)
H20: at (-0.96, 1.38, -1.55); force (-1.86, 1.14, 0.05)
H21: at (0.38, 0.42, -3.23); force (0.22, -0.01, 0.93)